Computed reaction thermochemistry (gas phase, 298.15 K, machine-learned potential, ±0.03 eV)

| reaction | type | ΔH (eV) | ΔG (eV) |
| --- | --- | --- | --- |
| CCCC(C)(C)N(C)C + chlorine (ClCl) → CCC(Cl)C(C)(C)N(C)C + hydrogen chloride (Cl) | chlorination of a saturated carbon | -1.325 | -1.276 |
| CCCC(C)(C)N(C)C + methane (C) → ethane (CC) + CCC(C)(C)N(C)C | exchange of groups with methane | 0.116 | 0.083 |
| CCCC(C)(C)N(C)C + chlorine (ClCl) → CN(C)C(C)(C)CCCCl + hydrogen chloride (Cl) | chlorination of a saturated carbon | -1.286 | -1.247 |
| CCCC(C)(C)N(C)C + methane (C) → propane (CCC) + CN(C)C(C)(C)C | exchange of groups with methane | 0.096 | 0.021 |